Proton affinities (computed, isolated molecules, 298.15 K, ±1.9 kJ/mol)

COC(=S)CC1CC1

ion formed	atom	proton affinity (kJ/mol)
COC(=[SH+])CC1CC1	S	870
C[OH+]C(=S)CC1CC1	O	768

COC(=S)CC1CO1

ion formed	atom	proton affinity (kJ/mol)
COC(=[SH+])CC1CO1	S	869
COC(=S)CC1C[OH+]1	O	862

COC(=S)CCC(=O)O

ion formed	atom	proton affinity (kJ/mol)
COC(=[SH+])CCC(=O)O	S	874
COC(=S)CCC(O)=[OH+]	O	869

COC(=S)CCC(C)=O

ion formed	atom	proton affinity (kJ/mol)
COC(=[SH+])CCC(C)=O	S	878
COC(=S)CCC(C)=[OH+]	O	878

COC(=S)CCO

ion formed	atom	proton affinity (kJ/mol)
COC(=[SH+])CCO	S	867

COC(=S)CF

ion formed	atom	proton affinity (kJ/mol)
COC(=[SH+])CF	S	832
C[OH+]C(=S)CF	O	727

COC(=S)CN(C)C

ion formed	atom	proton affinity (kJ/mol)
COC(=S)C[NH+](C)C	N	973

COC(=S)CNC(C)=O

ion formed	atom	proton affinity (kJ/mol)
COC(=S)CNC(C)=[OH+]	O	900

COC(=S)CO

ion formed	atom	proton affinity (kJ/mol)
COC(=[SH+])CO	S	847
C[OH+]C(=S)CO	O	751

COC(=S)COc1ccccc1

ion formed	atom	proton affinity (kJ/mol)
COC(=[SH+])COc1ccccc1	S	860
COC(=S)C[OH+]c1ccccc1	O	839
C[OH+]C(=S)COc1ccccc1	O	767

COC(=S)CP(C)C

ion formed	atom	proton affinity (kJ/mol)
COC(=S)C[PH+](C)C	P	953
COC(=[SH+])CP(C)C	S	873

COC(=S)C[SiH3]

ion formed	atom	proton affinity (kJ/mol)
COC(=[SH+])C[SiH3]	S	861
C[OH+]C(=S)C[SiH3]	O	738